Calculated positions (Å), relaxed molecules. Atoms in no particular order

{"atoms": ["C", "H", "H", "S", "H", "C", "C", "H", "H", "H", "O", "O", "C", "H", "O", "C", "C", "H", "H", "H", "H", "C", "O", "H", "C"],
 "positions": [[-0.731, -0.795, -0.504], [-1.293, -0.758, -1.436], [0.04, -2.625, -2.771], [0.029, -2.42, -0.43], [1.579, 3.565, 0.927], [0.367, 0.269, -0.473], [0.807, -2.588, -2.002], [0.347, 4.283, -0.136], [1.484, -1.753, -2.154], [1.349, -3.53, -1.958], [-1.311, 2.662, 0.907], [1.046, -2.37, 0.582], [0.844, 3.361, 0.147], [-2.349, 0.163, 0.514], [-1.022, -3.388, -0.336], [-0.158, 2.376, 0.676], [0.356, 0.949, 0.895], [0.001, -0.671, 2.258], [1.379, 2.93, -0.698], [-2.013, -1.454, 1.138], [1.384, 1.001, 1.251], [-0.576, 0.1, 1.752], [1.097, 0.536, -1.395], [-1.1, 0.702, 2.489], [-1.557, -0.543, 0.759]]}

Bonds of each atom but hydrogen, with their lengths:
C1: H2 1.089, S4 1.795, C6 1.529, C25 1.530
S4: C1 1.795, C7 1.762, O12 1.436, O15 1.432
C6: C1 1.529, C17 1.528, O23 1.206
C7: H3 1.087, S4 1.762, H9 1.086, H10 1.088
O11: C16 1.210
O12: S4 1.436
C13: H5 1.091, H8 1.085, C16 1.501, H19 1.089
O15: S4 1.432
C16: O11 1.210, C13 1.501, C17 1.532
C17: C6 1.528, C16 1.532, H21 1.089, C22 1.524
C22: C17 1.524, H18 1.088, H24 1.086, C25 1.537
O23: C6 1.206
C25: C1 1.530, H14 1.089, H20 1.087, C22 1.537

Double bonds: S4=O12, S4=O15, C6=O23, O11=C16

C1 [C@H]: H2, S4, C6 anticlockwise seen from C25

SMILES: CC(=O)[C@H]1CC[C@H](S(C)(=O)=O)C1=O

Atoms in the order of the SMILES: C13, C16, O11, C17, C22, C25, C1, S4, C7, O12, O15, C6, O23


{"atoms": ["C", "H", "H", "C", "O", "H", "H", "C", "O", "O", "H", "C", "C", "C", "H", "H", "C", "C", "H", "H", "H", "C", "H", "C", "C", "H"],
 "positions": [[-2.008, 0.282, 0.824], [-0.93, 3.386, 0.999], [-2.381, -0.684, 1.116], [0.232, -1.604, -1.105], [-1.252, 1.949, -0.451], [1.372, -0.033, 2.421], [2.152, -1.591, 2.096], [1.412, -0.874, 1.734], [-0.524, -2.459, -0.701], [0.376, -0.11, -2.954], [0.444, -1.38, 1.747], [2.033, 0.843, 0.039], [-1.715, -0.038, -1.754], [1.754, -0.424, 0.348], [2.259, 1.137, -0.977], [-1.824, 1.472, 2.731], [-1.709, 1.402, 1.664], [-0.308, -0.514, -2.047], [2.033, 1.613, 0.798], [-2.038, 0.617, -2.559], [2.257, -1.187, -1.601], [-1.257, 2.376, 0.839], [-2.369, -0.906, -1.685], [1.684, -1.488, -0.728], [-1.718, 0.668, -0.444], [2.027, -2.453, -0.357]]}

Bonds of each atom but hydrogen, with their lengths:
C1: H3 1.076, C17 1.432, C25 1.357
C4: O9 1.211, C18 1.539, C24 1.505
O5: C22 1.359, C25 1.363
C8: H6 1.087, H7 1.092, H11 1.092, C14 1.497
O9: C4 1.211
O10: C18 1.206
C12: C14 1.334, H15 1.082, H19 1.081
C13: C18 1.514, H20 1.087, H23 1.089, C25 1.488
C14: C8 1.497, C12 1.334, C24 1.515
C17: C1 1.432, H16 1.075, C22 1.354
C18: C4 1.539, O10 1.206, C13 1.514
C22: H2 1.074, O5 1.359, C17 1.354
C24: C4 1.505, C14 1.515, H21 1.087, H26 1.089
C25: C1 1.357, O5 1.363, C13 1.488

Double bonds: C4=O9, O10=C18, C12=C14
Aromatic bonds: C1:C17, C1:C25, O5:C22, O5:C25, C17:C22

SMILES: C=C(C)CC(=O)C(=O)Cc1ccco1

Atoms in the order of the SMILES: C12, C14, C8, C24, C4, O9, C18, O10, C13, C25, C1, C17, C22, O5


{"atoms": ["C", "F", "C", "C", "H", "H", "C", "H", "H", "C", "N", "H", "C", "C", "H", "C", "C", "H", "F", "H", "H", "H", "H", "F", "H", "F", "C", "H", "C"],
 "positions": [[-1.575, -0.024, 0.592], [3.932, -0.043, -2.662], [2.406, 0.51, -0.96], [3.78, 0.672, -1.536], [-1.234, -1.602, -1.693], [-0.722, 1.759, -1.265], [0.878, -0.639, 0.496], [-1.017, -0.531, 2.607], [-3.129, -1.511, 0.699], [0.086, 1.133, -0.913], [-1.215, 1.599, 2.39], [-2.216, 0.722, 0.119], [2.163, -0.468, -0.001], [1.369, 1.312, -1.419], [-2.651, 0.104, 2.435], [-2.131, -1.413, 0.266], [-1.622, 0.23, 2.096], [0.702, -1.399, 1.245], [-3.046, -0.752, -1.82], [-0.24, 1.734, 2.152], [2.974, -1.085, 0.357], [-2.626, -2.672, -1.416], [1.561, 2.074, -2.159], [4.732, 0.266, -0.69], [-1.505, -2.187, 0.719], [4.042, 1.946, -1.851], [-2.21, -1.686, -1.215], [-1.305, 1.792, 3.377], [-0.178, 0.159, 0.048]]}

Bonds of each atom but hydrogen, with their lengths:
C1: H12 1.091, C16 1.531, C17 1.526, C29 1.510
F2: C4 1.342
C3: C4 1.499, C13 1.391, C14 1.389
C4: F2 1.342, C3 1.499, F24 1.337, F26 1.338
C7: C13 1.388, H18 1.081, C29 1.397
C10: H6 1.081, C14 1.391, C29 1.394
N11: C17 1.458, H20 1.013, H28 1.010
C13: C3 1.391, C7 1.388, H21 1.080
C14: C3 1.389, C10 1.391, H23 1.079
C16: C1 1.531, H9 1.092, H25 1.094, C27 1.508
C17: C1 1.526, H8 1.098, N11 1.458, H15 1.091
F19: C27 1.392
F24: C4 1.337
F26: C4 1.338
C27: H5 1.090, C16 1.508, F19 1.392, H22 1.089
C29: C1 1.510, C7 1.397, C10 1.394

Aromatic bonds: C3:C13, C3:C14, C7:C13, C7:C29, C10:C14, C10:C29

C1 [C@H]: H12, C16, C29 anticlockwise seen from C17

SMILES: NC[C@H](CCF)c1ccc(C(F)(F)F)cc1

Atoms in the order of the SMILES: N11, C17, C1, C16, C27, F19, C29, C7, C13, C3, C4, F26, F24, F2, C14, C10


{"atoms": ["H", "H", "S", "C", "C", "H", "H", "H", "C", "H", "H", "C", "C", "H", "C", "H", "C", "H", "C", "C", "H", "C", "C", "H", "C", "H", "C", "H"],
 "positions": [[-1.037, -2.931, 3.732], [-0.06, -3.429, 5.116], [0.424, 2.398, -4.078], [-0.861, 2.67, -2.957], [1.976, -4.03, 3.634], [-0.514, -1.113, 2.27], [0.709, 0.705, -1.87], [-1.188, 0.556, 0.581], [0.344, -1.383, 1.663], [1.91, -4.601, 4.549], [0.351, 3.794, -6.073], [1.067, -3.09, 3.328], [0.512, -0.676, 0.418], [-1.849, 2.21, -1.11], [1.191, -2.344, 2.084], [1.369, -0.943, -0.192], [-0.329, 0.285, -0.025], [-1.838, 4.958, -5.205], [-0.153, 0.982, -1.271], [-1.701, 3.654, -3.422], [2.041, -2.595, 1.457], [-0.083, -2.785, 4.242], [-1.306, 4.182, -4.678], [2.803, -4.241, 2.97], [-0.991, 1.94, -1.716], [-2.571, 3.98, -2.871], [-0.169, 3.592, -5.152], [-0.05, -1.748, 4.576]]}

Bonds of each atom but hydrogen, with their lengths:
S3: C4 1.727, C27 1.712
C4: S3 1.727, C20 1.375, C25 1.446
C5: H10 1.081, C12 1.343, H24 1.081
C9: H6 1.085, C13 1.442, C15 1.348
C12: C5 1.343, C15 1.456, C22 1.500
C13: C9 1.442, H16 1.085, C17 1.352
C15: C9 1.348, C12 1.456, H21 1.086
C17: H8 1.086, C13 1.352, C19 1.439
C19: H7 1.086, C17 1.439, C25 1.348
C20: C4 1.375, C23 1.419, H26 1.080
C22: H1 1.092, H2 1.086, C12 1.500, H28 1.090
C23: H18 1.078, C20 1.419, C27 1.366
C25: C4 1.446, H14 1.085, C19 1.348
C27: S3 1.712, H11 1.077, C23 1.366

Double bonds: C5=C12, C9=C15, C13=C17, C19=C25
Aromatic bonds: S3:C4, S3:C27, C4:C20, C20:C23, C23:C27

C15=C9 E: C12 and C13 on opposite sides
C13=C17 E: C9 and C19 on opposite sides
C19=C25 E: C17 and C4 on opposite sides

SMILES: C=C(C)/C=C/C=C/C=C/c1cccs1

Atoms in the order of the SMILES: C5, C12, C22, C15, C9, C13, C17, C19, C25, C4, C20, C23, C27, S3


{"atoms": ["H", "H", "H", "H", "H", "C", "H", "H", "H", "H", "C", "C", "C", "H", "C", "H", "H", "C", "H", "N", "O", "H", "H", "C", "H", "C", "H", "C"],
 "positions": [[-0.073, 0.938, -2.396], [3.215, -0.994, -0.373], [0.854, -0.306, -3.226], [3.524, 0.105, -1.719], [-1.782, -1.015, 2.281], [1.434, -0.037, -1.164], [1.592, 1.262, -2.888], [2.8, -1.474, -2.02], [0.36, -1.901, -1.311], [-1.376, 1.932, 3.021], [-1.918, 0.044, 2.063], [0.064, 0.837, 1.791], [-1.082, 0.459, 0.823], [-1.524, 1.36, 0.393], [0.92, 0.5, -2.494], [-3.675, -0.8, -1.236], [0.648, 1.727, 1.565], [-0.984, 0.921, 2.921], [-2.979, 0.273, 2.041], [-1.839, -0.989, -0.988], [-3.065, -0.392, -0.619], [0.923, -1.519, 0.315], [0.741, -0.001, 1.952], [2.826, -0.632, -1.325], [-0.698, 0.554, 3.903], [0.48, -1.091, -0.589], [1.496, 0.793, -0.456], [-0.878, -0.547, -0.266]]}

Bonds of each atom but hydrogen, with their lengths:
C6: C15 1.524, C24 1.522, C26 1.534, H27 1.093
C11: H5 1.090, C13 1.552, C18 1.542, H19 1.086
C12: C13 1.547, H17 1.088, C18 1.543, H23 1.089
C13: C11 1.552, C12 1.547, H14 1.092, C28 1.497
C15: H1 1.090, H3 1.091, C6 1.524, H7 1.090
C18: H10 1.089, C11 1.542, C12 1.543, H25 1.087
N20: O21 1.413, C28 1.281
O21: H16 0.959, N20 1.413
C24: H2 1.090, H4 1.089, C6 1.522, H8 1.092
C26: C6 1.534, H9 1.092, H22 1.094, C28 1.498
C28: C13 1.497, N20 1.281, C26 1.498

Double bond: N20=C28

C28=N20 Z: C13 and O21 on the same side

SMILES: CC(C)C/C(=N/O)C1CCC1

Atoms in the order of the SMILES: C24, C6, C15, C26, C28, N20, O21, C13, C12, C18, C11


{"atoms": ["C", "H", "O", "H", "C", "F", "H", "H", "H", "H", "C", "H", "H", "C", "N", "C", "H", "C", "H", "H", "H", "C"],
 "positions": [[-1.869, -1.057, 0.076], [0.869, -0.942, 1.935], [2.542, 0.299, 0.28], [-2.171, -1.537, -0.847], [0.723, -0.044, -1.228], [-4.027, -0.224, 0.25], [-0.806, -0.939, 2.522], [1.326, -1.817, -0.175], [-2.622, 0.229, 1.648], [0.02, -2.074, -1.332], [-0.15, -0.651, 1.7], [2.501, 2.776, -0.212], [-0.185, 0.444, 1.608], [-2.764, -0.309, 0.726], [-0.574, -1.329, 0.496], [1.669, 2.283, -0.704], [0.726, 2.672, -0.318], [0.408, -1.39, -0.577], [-0.193, 0.527, -1.396], [1.168, -0.208, -2.214], [1.686, 2.491, -1.774], [1.726, 0.799, -0.463]]}

Bonds of each atom but hydrogen, with their lengths:
C1: H4 1.083, C14 1.335, N15 1.388
O3: C22 1.212
C5: C18 1.528, H19 1.092, H20 1.094, C22 1.517
F6: C14 1.352
C11: H2 1.085, H7 1.090, H13 1.099, N15 1.445
C14: C1 1.335, F6 1.352, H9 1.077
N15: C1 1.388, C11 1.445, C18 1.456
C16: H12 1.085, H17 1.091, H21 1.090, C22 1.505
C18: C5 1.528, H8 1.089, H10 1.090, N15 1.456
C22: O3 1.212, C5 1.517, C16 1.505

Double bonds: C1=C14, O3=C22

C1=C14 E: N15 and F6 on opposite sides

SMILES: CC(=O)CCN(C)/C=C/F

Atoms in the order of the SMILES: C16, C22, O3, C5, C18, N15, C11, C1, C14, F6


{"atoms": ["O", "H", "O", "H", "H", "C", "H", "C", "Cl", "C", "O", "C", "C", "H"],
 "positions": [[3.395, -0.758, -1.397], [-3.459, 1.629, 1.537], [-3.022, 1.363, 0.721], [0.426, -1.297, -1.548], [-1.381, 0.52, -0.965], [2.41, -1.113, -0.799], [2.463, -1.9, -0.032], [1.042, -0.538, -1.056], [-1.443, 0.847, 2.686], [-1.81, 0.869, 1.015], [0.901, -0.25, 1.304], [-0.995, 0.438, 0.041], [0.349, -0.12, 0.229], [1.122, 0.308, -1.739]]}

Bonds of each atom but hydrogen, with their lengths:
O1: C6 1.206
O3: H2 0.963, C10 1.341
C6: O1 1.206, H7 1.100, C8 1.506
C8: H4 1.094, C6 1.506, C13 1.519, H14 1.090
Cl9: C10 1.711
C10: O3 1.341, Cl9 1.711, C12 1.341
O11: C13 1.215
C12: H5 1.081, C10 1.341, C13 1.467
C13: C8 1.519, O11 1.215, C12 1.467

Double bonds: O1=C6, C10=C12, O11=C13

C12=C10 Z: C13 and Cl9 on the same side

SMILES: O=CCC(=O)/C=C(/O)Cl

Atoms in the order of the SMILES: O1, C6, C8, C13, O11, C12, C10, O3, Cl9


{"atoms": ["C", "C", "N", "C", "C", "H", "C", "H", "H", "N", "N", "C", "H", "C", "C", "H", "H", "H", "H", "N", "C", "C", "C"],
 "positions": [[-0.954, -2.166, -0.714], [0.65, 2.094, -0.485], [2.392, 4.012, -0.943], [-0.279, 2.019, -1.642], [0.547, -0.399, -0.031], [-0.622, -2.109, 2.665], [1.437, 0.763, -0.375], [-0.722, 1.658, 0.943], [2.185, 0.915, 0.401], [-1.041, 1.922, -2.507], [-2.699, -4.501, 1.233], [-0.479, -1.821, 1.634], [1.948, 0.59, -1.321], [-0.114, -1.11, -1.033], [0.359, -0.766, 1.303], [0.027, -0.838, -2.07], [-0.494, 3.267, 0.735], [0.873, -0.224, 2.084], [-1.465, -2.716, -1.49], [-0.024, 2.371, 0.772], [-1.138, -2.522, 0.623], [-2.003, -3.616, 0.96], [1.617, 3.178, -0.745]]}

Bonds of each atom but hydrogen, with their lengths:
C1: C14 1.387, H19 1.080, C21 1.396
C2: C4 1.486, C7 1.550, N20 1.453, C23 1.476
N3: C23 1.156
C4: C2 1.486, N10 1.157
C5: C7 1.504, C14 1.395, C15 1.396
C7: C2 1.550, C5 1.504, H9 1.088, H13 1.089
N10: C4 1.157
N11: C22 1.159
C12: H6 1.080, C15 1.387, C21 1.396
C14: C1 1.387, C5 1.395, H16 1.081
C15: C5 1.396, C12 1.387, H18 1.081
N20: C2 1.453, H8 1.012, H17 1.012
C21: C1 1.396, C12 1.396, C22 1.435
C22: N11 1.159, C21 1.435
C23: C2 1.476, N3 1.156

Triple bonds: N3#C23, C4#N10, N11#C22
Aromatic bonds: C1:C14, C1:C21, C5:C14, C5:C15, C12:C15, C12:C21

SMILES: N#Cc1ccc(CC(N)(C#N)C#N)cc1

Atoms in the order of the SMILES: N11, C22, C21, C12, C15, C5, C7, C2, N20, C4, N10, C23, N3, C14, C1